Enthalpies of isomers, calculated (isolated molecules, 298.15 K)

**C5H11BN2O3 (±0.5 kcal/mol)**

isomer: enthalpy above the lowest of these (kcal/mol)
NC(=O)[C@@]1(B(O)O)CCCN1: 0.0
C=CCNC(=O)[C@@H](N)B(O)O: 16.7
CN(/C=C/B(O)O)CC(N)=O: 18.1
C/N=C(\CNC(C)=O)B(O)O: 18.8
CN(C)[C@@](O)(C#N)CB(O)O: 33.2

**C7H14N2O2 (±0.2 kcal/mol)**

ON[C@@H]1CC[C@H]2CCN[C@H]2O1: 0.0
ON[C@@H]1CC[C@@H]2CCN[C@@H]2O1: 0.4
ON[C@@H]1CC[C@H]2CCN[C@@H]2O1: 3.2
ON[C@@H]1CC[C@@H]2CCN[C@H]2O1: 5.6

**C9H10N2O2S (±0.2 kcal/mol)**

CS/C=N/OC(=O)Cc1ccncc1: 0.0
CS/C=N\OC(=O)Cc1ccncc1: 0.3